Calculated conformers of CC[C@@H]([C@@H]1CCC[C@@H]2C[C@H]21)[C@@H]1CCS[C@@H]1NC(=O)[C@H]1CN1 (isolated molecules, atoms numbered as in the SMILES, hydrogens last, ±0.4 kJ/mol)

conformer: shape | energy above the lowest (kJ/mol)
1: C1-C2-C3-C4 136°; C2-C3-C4-C5 -66°; C2-C3-C11-C12 46°; S14-C15-N16-C17 116°; C15-N16-C17-O18 12°; hydrogen bond N21-H···O18 2.29 Å | 0.00
2: C1-C2-C3-C4 -49°; C2-C3-C4-C5 -48°; C2-C3-C11-C12 -161°; S14-C15-N16-C17 137°; C15-N16-C17-O18 9°; hydrogen bond N21-H···O18 2.29 Å | 4.05
3: C1-C2-C3-C4 -50°; C2-C3-C4-C5 -57°; C2-C3-C11-C12 36°; S14-C15-N16-C17 120°; C15-N16-C17-O18 10° | 10.08
4: C1-C2-C3-C4 53°; C2-C3-C4-C5 -78°; C2-C3-C11-C12 -94°; S14-C15-N16-C17 142°; C15-N16-C17-O18 3° | 17.32